Computed conformers (gas phase, atoms numbered as in the SMILES, hydrogens last, ±0.1 kcal/mol)

**CO[C@@](O)(C=O)C[SiH3]**

conformer  shape                                                                                                      ΔE (kcal/mol)
1          C1-O2-C3-O4 -53°; O2-C3-O4-H12 115°; O2-C3-C5-O6 -123°; O2-C3-C7-Si8 52°; hydrogen bond O4-H···O6 2.04 Å   0.00
2          C1-O2-C3-O4 -50°; O2-C3-O4-H12 111°; O2-C3-C5-O6 -120°; O2-C3-C7-Si8 65°; hydrogen bond O4-H···O6 2.05 Å   0.19
3          C1-O2-C3-O4 -51°; O2-C3-O4-H12 110°; O2-C3-C5-O6 -117°; O2-C3-C7-Si8 -39°; hydrogen bond O4-H···O6 2.03 Å  0.80
4          C1-O2-C3-O4 54°; O2-C3-O4-H12 95°; O2-C3-C5-O6 -116°; O2-C3-C7-Si8 -41°; hydrogen bond O4-H···O6 2.05 Å    1.51

**CC(=O)N1CC[C@@](/C=N\O)(B(O)O)C1**

conformer  shape                                                                                            ΔE (kcal/mol)
1          C1-C2-N4-C5 -177°; C6-C7-C8-N9 80°; C8-N9-O10-H23 174°; C6-C7-B11-O12 4°; C7-B11-O12-H24 -11°    0.00
2          C1-C2-N4-C5 3°; C6-C7-C8-N9 174°; C8-N9-O10-H23 -176°; C6-C7-B11-O12 109°; C7-B11-O12-H24 11°    0.51
3          C1-C2-N4-C5 180°; C6-C7-C8-N9 173°; C8-N9-O10-H23 -174°; C6-C7-B11-O12 106°; C7-B11-O12-H24 11°  0.63
4          C1-C2-N4-C5 3°; C6-C7-C8-N9 78°; C8-N9-O10-H23 175°; C6-C7-B11-O12 13°; C7-B11-O12-H24 176°      2.04
5          C1-C2-N4-C5 -1°; C6-C7-C8-N9 78°; C8-N9-O10-H23 173°; C6-C7-B11-O12 -172°; C7-B11-O12-H24 9°     2.38

**OCC[C@@]1(Cl)Cc2nc(NO)sc2C1**

conformer  shape                                                                                             ΔE (kcal/mol)
1          H15-O1-C2-C3 -177°; O1-C2-C3-C4 66°; C2-C3-C4-Cl5 57°; N8-C9-N10-O11 -154°; C9-N10-O11-H23 -124°  0.00
2          H15-O1-C2-C3 173°; O1-C2-C3-C4 174°; C2-C3-C4-Cl5 61°; N8-C9-N10-O11 152°; C9-N10-O11-H23 124°    0.57
3          H15-O1-C2-C3 74°; O1-C2-C3-C4 68°; C2-C3-C4-Cl5 61°; N8-C9-N10-O11 151°; C9-N10-O11-H23 124°      0.79
4          H15-O1-C2-C3 70°; O1-C2-C3-C4 174°; C2-C3-C4-Cl5 62°; N8-C9-N10-O11 -156°; C9-N10-O11-H23 -123°   0.88
5          H15-O1-C2-C3 68°; O1-C2-C3-C4 177°; C2-C3-C4-Cl5 58°; N8-C9-N10-O11 -152°; C9-N10-O11-H23 -125°   1.55

**O=C1OC[C@@H](C(F)F)[C@@H]1Cl**

conformer  shape              ΔE (kcal/mol)
1          C4-C5-C6-F7 58°    0.00
2          C4-C5-C6-F7 176°   0.46
3          C4-C5-C6-F7 -176°  1.77

**O=C1OC[C@@H](C(F)F)[C@H]1Cl**

conformer  shape             ΔE (kcal/mol)
1          C4-C5-C6-F7 -60°  0.00
2          C4-C5-C6-F7 -65°  1.24
3          C4-C5-C6-F7 38°   2.34
4          C4-C5-C6-F7 -49°  2.72
5          C4-C5-C6-F7 47°   3.46

**COC[C@@H](C)c1cn[nH]n1**

conformer  shape                                                  ΔE (kcal/mol)
1          C1-O2-C3-C4 -177°; O2-C3-C4-C5 -59°; C3-C4-C6-C7 -58°  0.00
2          C1-O2-C3-C4 178°; O2-C3-C4-C5 172°; C3-C4-C6-C7 63°    0.06
3          C1-O2-C3-C4 -178°; O2-C3-C4-C5 63°; C3-C4-C6-C7 126°   0.22
4          C1-O2-C3-C4 180°; O2-C3-C4-C5 60°; C3-C4-C6-C7 -76°    0.36